Electron affinities of radicals, computed (isolated molecules, 298.15 K, machine-learned potential, ±2 kJ/mol)

radical	anion	electron affinity (kJ/mol)
[NH]c1ccc(CS(=O)(=O)O)cc1	[NH-]c1ccc(CS(=O)(=O)O)cc1	224.2
Nc1ccc([CH]S(=O)(=O)O)cc1	Nc1ccc([CH-]S(=O)(=O)O)cc1	201.3
Nc1ccc(CS([O])(=O)=O)cc1	Nc1ccc(CS(=O)(=O)[O-])cc1	436.5
[CH2]C(=O)c1c[nH]c2cc(N(C)C)ccc12	[CH2-]C(=O)c1c[nH]c2cc(N(C)C)ccc12	175.5
CC(=O)C1=C[N]c2cc(N(C)C)ccc21	CC(=O)c1c[n-]c2cc(N(C)C)ccc12	263.5